Calculated heats of reaction (gas phase, 298.15 K, ±0.5 kcal/mol)

| reaction | type | ΔH (kcal/mol) | Gibbs energy of reaction (kcal/mol) |
| --- | --- | --- | --- |
| CC(Cl)CBr ⇌ CC=CBr + hydrogen chloride (Cl) | loss of hydrogen chloride | 16.6 | 5.6 |
| CC(Cl)CBr + hydrogen chloride (Cl) ⇌ CC(Cl)CCl + hydrogen bromide (Br) | exchange of bromine for chlorine | 2.2 | 2.2 |
| CSCC(=O)C(=O)O + chlorine (ClCl) ⇌ O=C(O)C(=O)CSCCl + hydrogen chloride (Cl) | chlorination of a saturated carbon | -25.3 | -24.5 |
| CSCC(=O)C(=O)O + methane (C) ⇌ CCSC + O=CC(=O)O | exchange of groups with methane | 11.7 | 9.3 |
| CNC(=O)NCBr + water (O) ⇌ methylamine (CN) + O=C(O)NCBr | hydrolysis of the C(=O)-N bond | 4.9 | 3.8 |
| CNC(=O)NCBr + ammonia (N) ⇌ CNC(=O)NCN + hydrogen bromide (Br) | exchange of bromine for amino | 2.5 | 3.0 |